# Bonds broken and formed (computed, gas phase, 298.15 K, bond dissociation enthalpies in kJ/mol, ±2 kJ/mol)

COCSCC(=O)O + OO -> O=C(O)CSCO + COO: ΔH -14.4 kJ/mol
  broken: C-O in COCSCC(=O)O 334.5, O-O in OO 209.5
  formed: C-O in O=C(O)CSCO 374.1, O-O in COO 184.3

COCSCC(F)(F)F + Cl -> COCSCCl + FC(F)F: ΔH 50.7 kJ/mol
  broken: C-C in COCSCC(F)(F)F 387.6, Cl-H in Cl 431.1
  formed: C-Cl in COCSCCl 321.9, C-H in FC(F)F 446.1